## Vibrations of NC[C@@H]1CCC[C@H](S)N1, C6H14N2S (calculated, gas phase, harmonic)

Frequencies (harmonic, cm-1): 106, 132, 142, 186, 232, 251, 270, 303, 351, 391, 470, 481, 495, 553, 740, 820, 837, 855, 873, 909, 922, 964, 976, 999, 1046, 1076, 1088, 1132, 1155, 1162, 1190, 1206, 1252, 1293, 1298, 1318, 1336, 1345, 1365, 1381, 1391, 1407, 1426, 1471, 1482, 1486, 1500, 1504, 1660, 2696, 2889, 2933, 2996, 3022, 3030, 3040, 3078, 3083, 3088, 3103, 3511, 3516, 3600
Zero-point energy: 537 kJ/mol
Entropy at 298.15 K (vibrations below 60 cm^-1 counted as 60): 401.1 J/(mol K)
Rotational constants (GHz): 1.835, 0.963, 0.667